## Effects of one substituent, computed (isolated molecules, 298.15 K, machine-learned potential, ±0.6 kcal/mol)

### Bond dissociation enthalpy

substituent     molecule                          product                                    bond dissociation enthalpy (kcal/mol)
cyano           N#CC1CC(=O)N(Cc2ccccc2)C1         N#CC1[CH]N(Cc2ccccc2)C(=O)C1 + [H]         93.6
methylsulfonyl  CS(=O)(=O)C1CC(=O)N(Cc2ccccc2)C1  CS(=O)(=O)C1[CH]N(Cc2ccccc2)C(=O)C1 + [H]  90.8
carbamoyl       NC(=O)C1CC(=O)N(Cc2ccccc2)C1      NC(=O)C1[CH]N(Cc2ccccc2)C(=O)C1 + [H]      92.0
acetoxy         CC(=O)OC1CC(=O)N(Cc2ccccc2)C1     CC(=O)OC1[CH]N(Cc2ccccc2)C(=O)C1 + [H]     92.6
methyl          CC1CC(=O)N(Cc2ccccc2)C1           CC1[CH]N(Cc2ccccc2)C(=O)C1 + [H]           93.3
methylthio      CSC1CC(=O)N(Cc2ccccc2)C1          CSC1[CH]N(Cc2ccccc2)C(=O)C1 + [H]          90.5
bromo           O=C1CC(Br)CN1Cc1ccccc1            O=C1CC(Br)[CH]N1Cc1ccccc1 + [H]            88.3
hydroxymethyl   O=C1CC(CO)CN1Cc1ccccc1            O=C1CC(CO)[CH]N1Cc1ccccc1 + [H]            91.6
nitro           O=C1CC([N+](=O)[O-])CN1Cc1ccccc1  O=C1CC([N+](=O)[O-])[CH]N1Cc1ccccc1 + [H]  90.7
amino           NC1CC(=O)N(Cc2ccccc2)C1           NC1[CH]N(Cc2ccccc2)C(=O)C1 + [H]           93.2
mercapto        O=C1CC(S)CN1Cc1ccccc1             O=C1CC(S)[CH]N1Cc1ccccc1 + [H]             91.0
dimethylamino   CN(C)C1CC(=O)N(Cc2ccccc2)C1       CN(C)C1[CH]N(Cc2ccccc2)C(=O)C1 + [H]       92.4

substituent  molecule                               product                                   bond dissociation enthalpy (kcal/mol)
chloro       O=C(NCCl)c1cccc(C(F)(F)F)c1            O=[C]NCCl + FC(F)(F)c1c[c]ccc1            101.9
isopropyl    CC(C)CNC(=O)c1cccc(C(F)(F)F)c1         CC(C)CN[C]=O + FC(F)(F)c1c[c]ccc1         101.4
acetamido    CC(=O)NCNC(=O)c1cccc(C(F)(F)F)c1       CC(=O)NCN[C]=O + FC(F)(F)c1c[c]ccc1       102.4
methyl       CCNC(=O)c1cccc(C(F)(F)F)c1             CCN[C]=O + FC(F)(F)c1c[c]ccc1             101.3
methoxy      COCNC(=O)c1cccc(C(F)(F)F)c1            COCN[C]=O + FC(F)(F)c1c[c]ccc1            100.9
amino        NCNC(=O)c1cccc(C(F)(F)F)c1             NCN[C]=O + FC(F)(F)c1c[c]ccc1             101.3
hydroxy      O=C(NCO)c1cccc(C(F)(F)F)c1             O=[C]NCO + FC(F)(F)c1c[c]ccc1             102.3
methylthio   CSCNC(=O)c1cccc(C(F)(F)F)c1            CSCN[C]=O + FC(F)(F)c1c[c]ccc1            101.4
fluoro       O=C(NCF)c1cccc(C(F)(F)F)c1             O=[C]NCF + FC(F)(F)c1c[c]ccc1             101.3
tert-butyl   CC(C)(C)CNC(=O)c1cccc(C(F)(F)F)c1      CC(C)(C)CN[C]=O + FC(F)(F)c1c[c]ccc1      101.3
nitro        O=C(NC[N+](=O)[O-])c1cccc(C(F)(F)F)c1  O=[C]NC[N+](=O)[O-] + FC(F)(F)c1c[c]ccc1  103.5
acetyl       CC(=O)CNC(=O)c1cccc(C(F)(F)F)c1        CC(=O)CN[C]=O + FC(F)(F)c1c[c]ccc1        102.2

### Proton affinity

substituent     molecule                    product                         proton affinity (kcal/mol)
4-aminophenyl   N#CC(N)(CC1CC1)c1ccc(N)cc1  [NH+]#CC(N)(CC1CC1)c1ccc(N)cc1  199.3
isopropyl       CC(C)C(N)(C#N)CC1CC1        CC(C)C(N)(C#[NH+])CC1CC1        196.3
acetoxy         CC(=O)OC(N)(C#N)CC1CC1      CC(=O)OC(N)(C#[NH+])CC1CC1      195.8
H               N#CC(N)CC1CC1               [NH+]#CC(N)CC1CC1               192.8
chloromethyl    N#CC(N)(CCl)CC1CC1          [NH+]#CC(N)(CCl)CC1CC1          192.8
2-hydroxyethyl  N#CC(N)(CCO)CC1CC1          [NH+]#CC(N)(CCO)CC1CC1          198.3
4-pyridyl       N#CC(N)(CC1CC1)c1ccncc1     [NH+]#CC(N)(CC1CC1)c1ccncc1     191.6